Calculated conformers (isolated molecules, atoms numbered as in the SMILES, hydrogens last, ±0.004 eV):

Cc1cnc(Nc2cc[nH]c2C=O)c(OC(F)(F)F)n1

| conformer | shape | energy above the lowest (eV) |
| --- | --- | --- |
| 1 | N4-C5-N6-C7 0°; C5-N6-C7-C8 1°; N10-C11-C12-O13 180°; C5-C14-O15-C16 177°; C14-O15-C16-F17 -60°; hydrogen bond N6-H···O13 2.04 Å | 0.000 |
| 2 | N4-C5-N6-C7 -2°; C5-N6-C7-C8 0°; N10-C11-C12-O13 0°; C5-C14-O15-C16 -179°; C14-O15-C16-F17 -62° | 0.101 |
| 3 | N4-C5-N6-C7 17°; C5-N6-C7-C8 131°; N10-C11-C12-O13 -2°; C5-C14-O15-C16 177°; C14-O15-C16-F17 -60° | 0.127 |

Cc1cnc(OC(=O)[C@]23NCOC[C@H]2CC[C@H]3/C=N/O)cn1

| conformer | shape | energy above the lowest (eV) |
| --- | --- | --- |
| 1 | N4-C5-O6-C7 -114°; C5-O6-C7-O8 7°; O6-C7-C9-N10 -29°; C16-C17-C18-N19 -134°; C18-N19-O20-H39 -177°; C7 on C9 axial; C17 on C9 equatorial; C15 on C14 axial | 0.000 |
| 2 | N4-C5-O6-C7 -103°; C5-O6-C7-O8 5°; O6-C7-C9-N10 -29°; C16-C17-C18-N19 -134°; C18-N19-O20-H39 -177°; C7 on C9 axial; C17 on C9 equatorial; C15 on C14 axial | 0.000 |
| 3 | N4-C5-O6-C7 -112°; C5-O6-C7-O8 -3°; O6-C7-C9-N10 166°; C16-C17-C18-N19 -127°; C18-N19-O20-H39 179°; C7 on C9 axial; C17 on C9 equatorial; C15 on C14 axial | 0.047 |
| 4 | N4-C5-O6-C7 -72°; C5-O6-C7-O8 -12°; O6-C7-C9-N10 168°; C16-C17-C18-N19 2°; C18-N19-O20-H39 180°; C7 on C9 axial; C17 on C9 equatorial; C15 on C14 axial | 0.058 |
| 5 | N4-C5-O6-C7 -112°; C5-O6-C7-O8 -4°; O6-C7-C9-N10 165°; C16-C17-C18-N19 -1°; C18-N19-O20-H39 180°; C7 on C9 axial; C17 on C9 equatorial; C15 on C14 axial | 0.068 |